Calculated positions (Å), relaxed molecules. Atoms in the order of the SMILES, hydrogens last

CN(Cc1ccc(Cl)cc1)N=O

atom x y z
C1 0.293 0.524 2.463
N2 1.379 0.303 1.529
C3 1.357 0.825 0.181
C4 0.224 0.254 -0.636
C5 -0.646 1.087 -1.330
C6 -1.686 0.561 -2.090
C7 -1.848 -0.815 -2.144
Cl8 -3.142 -1.483 -3.079
C9 -0.993 -1.668 -1.456
C10 0.041 -1.127 -0.705
N11 2.371 -0.519 1.836
O12 2.294 -1.001 2.960
H13 -0.405 1.218 2.007
H14 0.683 0.929 3.394
H15 -0.210 -0.416 2.687
H16 1.279 1.913 0.214
H17 2.322 0.565 -0.252
H18 -0.517 2.161 -1.279
H19 -2.364 1.205 -2.628
H20 -1.139 -2.736 -1.512
H21 0.710 -1.783 -0.163

C=C(C)[C@H]1C=C1NC(C)=O

atom x y z
C1 2.239 0.146 1.238
C2 1.449 -0.405 0.312
C3 1.075 -1.855 0.333
C4 0.891 0.428 -0.791
C5 0.548 -0.171 -2.145
C6 -0.451 0.132 -1.375
N7 -1.794 0.154 -1.139
C8 -2.439 0.661 -0.023
C9 -1.579 1.282 1.041
O10 -3.647 0.591 0.046
H11 2.494 1.198 1.199
H12 2.653 -0.439 2.048
H13 1.532 -2.361 1.181
H14 1.393 -2.350 -0.585
H15 -0.008 -1.981 0.397
H16 1.215 1.468 -0.749
H17 0.945 -0.577 -3.053
H18 -2.412 -0.230 -1.836
H19 -1.038 2.137 0.641
H20 -2.228 1.599 1.849
H21 -0.838 0.576 1.412

O=CN(COc1ccccc1)COC(F)(F)F

atom x y z
O1 -1.327 -0.983 2.647
C2 -0.610 -0.045 2.386
N3 0.371 -0.053 1.429
C4 0.692 -1.257 0.689
O5 0.656 -1.033 -0.696
C6 -0.569 -0.851 -1.296
C7 -0.517 -0.475 -2.636
C8 -1.693 -0.289 -3.344
C9 -2.926 -0.471 -2.721
C10 -2.964 -0.841 -1.385
C11 -1.791 -1.033 -0.657
C12 1.209 1.073 1.257
O13 2.424 0.840 2.008
C14 3.399 1.733 1.790
F15 3.015 2.981 2.086
F16 3.801 1.751 0.514
F17 4.430 1.421 2.548
H18 -0.689 0.928 2.890
H19 0.002 -2.033 1.013
H20 1.716 -1.553 0.896
H21 0.449 -0.343 -3.101
H22 -1.648 -0.001 -4.385
H23 -3.843 -0.324 -3.273
H24 -3.914 -0.986 -0.890
H25 -1.853 -1.315 0.384
H26 1.461 1.195 0.207
H27 0.718 1.965 1.641

O=[N+]([O-])/C=C/C=C/C=C/[N+](=O)[O-]

C4=C5 E: N2 and C6 on opposite sides
C6=C7 E: C5 and C8 on opposite sides
C8=C9 E: C7 and N10 on opposite sides

atom x y z
O1 -2.566 -3.619 -2.893
N2 -1.877 -2.607 -2.856
O3 -1.494 -1.978 -3.831
C4 -1.506 -2.148 -1.530
C5 -0.762 -1.050 -1.376
C6 -0.376 -0.554 -0.077
C7 0.378 0.553 0.077
C8 0.760 1.052 1.375
C9 1.513 2.144 1.530
N10 1.873 2.609 2.856
O11 2.577 3.611 2.894
O12 1.468 1.993 3.832
H13 -1.894 -2.780 -0.749
H14 -0.443 -0.517 -2.263
H15 -0.712 -1.098 0.798
H16 0.716 1.096 -0.798
H17 0.428 0.527 2.262
H18 1.917 2.765 0.749